## Calculated geometry and vibrations (gas phase, Å, at the energy minimum)

### C[C@@H](c1nc[nH]n1)[C@H](/C=N/O)CC(=O)N1CNC[C@@H]2CCC[C@@H]21, C15H24N6O2

Harmonic vibrations (cm^-1): 11, 17, 33, 43, 47, 66, 70, 82, 106, 131, 164, 169, 180, 204, 213, 223, 239, 271, 277, 311, 332, 350, 358, 395, 398, 420, 444, 520, 521, 542, 545, 561, 578, 604, 625, 668, 680, 702, 717, 784, 802, 804, 849, 861, 865, 873, 877, 910, 949, 960, 968, 972, 981, 995, 999, 1005, 1009, 1020, 1031, 1057, 1075, 1082, 1085, 1093, 1100, 1134, 1161, 1168, 1171, 1177, 1201, 1210, 1226, 1243, 1246, 1255, 1266, 1285, 1287, 1292, 1307, 1320, 1324, 1332, 1343, 1348, 1353, 1355, 1371, 1375, 1376, 1394, 1410, 1412, 1416, 1445, 1467, 1476, 1483, 1486, 1489, 1494, 1499, 1499, 1504, 1509, 1516, 1521, 1560, 1700, 1708, 3007, 3024, 3039, 3040, 3042, 3044, 3048, 3057, 3085, 3088, 3096, 3098, 3098, 3103, 3111, 3122, 3122, 3127, 3129, 3160, 3266, 3506, 3677, 3845
Zero-point energy: 1057.9 kJ/mol
Entropy at 298.15 K (vibrations below 60 cm^-1 counted as 60): 649.8 J/(mol K)
Rotational constants (GHz): 0.431, 0.152, 0.138

47
C[C@@H](c1nc[nH]n1)[C@H](/C=N/O)CC(=O)N1CNC[C@@H]2CCC[C@@H]21
C -3.311 1.768 -2.269
C -2.130 1.135 -1.541
C -2.006 -0.317 -1.868
N -1.893 -0.802 -3.143
C -1.786 -2.101 -2.961
N -1.824 -2.386 -1.651
N -1.966 -1.250 -0.928
C -0.816 1.904 -1.826
C -0.593 2.107 -3.292
N -0.462 3.293 -3.735
O -0.240 3.280 -5.125
C 0.402 1.192 -1.234
C 0.314 1.068 0.280
O -0.437 1.789 0.922
N 1.119 0.148 0.889
C 1.967 -0.806 0.177
N 3.208 -1.081 0.855
C 2.961 -1.549 2.212
C 2.165 -0.556 3.055
C 1.620 -1.210 4.341
C 0.094 -1.376 4.135
C -0.135 -1.162 2.639
C 0.906 -0.091 2.310
H -3.225 1.634 -3.346
H -3.349 2.837 -2.060
H -4.247 1.318 -1.943
H -2.291 1.196 -0.466
H -1.682 -2.850 -3.727
H -1.796 -3.277 -1.191
H -0.911 2.885 -1.362
H -0.542 1.252 -3.962
H -0.179 4.215 -5.330
H 1.305 1.757 -1.479
H 0.505 0.212 -1.700
H 2.188 -0.415 -0.809
H 1.438 -1.759 0.062
H 3.770 -0.237 0.880
H 2.415 -2.493 2.134
H 3.913 -1.774 2.694
H 2.808 0.299 3.273
H 1.833 -0.607 5.221
H 2.101 -2.177 4.498
H -0.270 -2.339 4.486
H -0.440 -0.606 4.692
H -1.143 -0.841 2.385
H 0.077 -2.076 2.079
H 0.564 0.853 2.731

### C=C/C=C(\C=O)C(F)(F)F, C6H5F3O

Harmonic vibrations (cm^-1): 39, 97, 131, 154, 163, 208, 297, 341, 358, 399, 472, 498, 584, 608, 674, 736, 896, 954, 971, 973, 1017, 1032, 1046, 1171, 1197, 1236, 1314, 1327, 1376, 1461, 1462, 1638, 1677, 1760, 2977, 3149, 3169, 3230, 3252
Zero-point energy: 263.4 kJ/mol
Entropy at 298.15 K (vibrations below 60 cm^-1 counted as 60): 408.3 J/(mol K)
Rotational constants (GHz): 1.952, 0.915, 0.699

15
C=C/C=C(\C=O)C(F)(F)F
C -2.676 -1.025 0.134
C -1.587 -0.353 0.534
C -0.402 -0.331 -0.296
C 0.762 0.298 -0.035
C 1.066 1.106 1.171
O 0.280 1.341 2.061
C 1.898 0.209 -1.008
F 1.614 -0.518 -2.088
F 2.983 -0.335 -0.434
F 2.265 1.429 -1.432
H -3.570 -1.058 0.738
H -2.690 -1.556 -0.809
H -1.569 0.181 1.471
H -0.467 -0.887 -1.224
H 2.093 1.500 1.216

### C=C[C@@H](O/C=C\[SiH3])c1ccc(N)cc1, C11H15NOSi

Harmonic vibrations (cm^-1): 8, 26, 51, 68, 76, 93, 121, 169, 198, 215, 289, 318, 326, 344, 394, 411, 426, 509, 523, 566, 596, 618, 650, 656, 678, 688, 730, 745, 810, 823, 830, 843, 868, 948, 950, 950, 952, 964, 970, 976, 986, 1003, 1020, 1034, 1091, 1095, 1143, 1154, 1195, 1233, 1251, 1288, 1310, 1320, 1351, 1356, 1370, 1399, 1450, 1474, 1558, 1635, 1654, 1657, 1675, 1693, 2238, 2243, 2248, 2996, 3148, 3158, 3164, 3172, 3172, 3183, 3191, 3194, 3256, 3569, 3673
Zero-point energy: 606.4 kJ/mol
Entropy at 298.15 K (vibrations below 60 cm^-1 counted as 60): 520.8 J/(mol K)
Rotational constants (GHz): 0.964, 0.325, 0.285

29
C=C[C@@H](O/C=C\[SiH3])c1ccc(N)cc1
C -0.473 -2.764 -1.860
C -0.848 -1.489 -1.925
C -1.120 -0.610 -0.742
O -0.901 -1.387 0.437
C -1.240 -0.786 1.605
C -1.013 -1.400 2.770
Si -0.208 -3.065 2.837
C -0.257 0.628 -0.757
C 1.128 0.521 -0.633
C 1.929 1.650 -0.642
C 1.364 2.923 -0.784
N 2.183 4.049 -0.860
C -0.019 3.033 -0.911
C -0.816 1.893 -0.893
H -0.286 -3.326 -2.763
H -0.349 -3.264 -0.911
H -0.965 -0.997 -2.883
H -2.171 -0.299 -0.764
H -1.693 0.196 1.513
H -1.321 -0.872 3.661
H 1.132 -3.037 2.213
H -1.015 -4.083 2.132
H -0.060 -3.479 4.247
H 1.578 -0.457 -0.523
H 3.003 1.553 -0.548
H 1.730 4.913 -0.612
H 3.070 3.951 -0.396
H -0.472 4.009 -1.022
H -1.891 1.995 -0.984

### CN[C@@H]1NCc2cc(COC)ccc2C[C@@H](Br)N1, C13H20BrN3O

Harmonic vibrations (cm^-1): 20, 40, 52, 75, 91, 109, 124, 143, 162, 179, 201, 214, 231, 261, 274, 318, 332, 349, 382, 422, 427, 447, 458, 505, 535, 540, 570, 590, 620, 631, 658, 754, 762, 799, 811, 830, 856, 904, 921, 935, 944, 960, 979, 986, 1022, 1036, 1058, 1095, 1127, 1144, 1148, 1154, 1160, 1177, 1180, 1186, 1214, 1223, 1224, 1233, 1267, 1272, 1289, 1305, 1322, 1333, 1338, 1361, 1374, 1390, 1392, 1425, 1454, 1466, 1474, 1478, 1482, 1494, 1497, 1500, 1500, 1506, 1517, 1517, 1528, 1542, 1624, 1660, 2963, 2993, 2999, 3000, 3049, 3061, 3077, 3088, 3093, 3095, 3124, 3137, 3144, 3148, 3150, 3164, 3192, 3508, 3551, 3593
Zero-point energy: 856.7 kJ/mol
Entropy at 298.15 K (vibrations below 60 cm^-1 counted as 60): 574.0 J/(mol K)
Rotational constants (GHz): 0.667, 0.152, 0.132

38
CN[C@@H]1NCc2cc(COC)ccc2C[C@@H](Br)N1
C -0.387 2.970 4.140
N 0.277 1.776 3.626
C -0.334 1.231 2.436
N 0.091 -0.146 2.343
C -0.586 -0.974 1.347
C -0.180 -0.766 -0.097
C 0.709 -1.673 -0.676
C 1.144 -1.546 -1.990
C 2.117 -2.530 -2.589
O 1.732 -2.984 -3.870
C 0.572 -3.787 -3.822
C 0.659 -0.487 -2.754
C -0.238 0.414 -2.198
C -0.664 0.293 -0.875
C -1.600 1.327 -0.308
C -0.819 2.464 0.333
Br -2.273 3.795 0.994
N 0.073 2.079 1.319
H -0.316 3.779 3.417
H 0.115 3.284 5.052
H -1.450 2.814 4.353
H 0.266 1.043 4.321
H -1.433 1.232 2.482
H 1.092 -0.158 2.182
H -0.385 -2.014 1.605
H -1.659 -0.827 1.474
H 1.064 -2.509 -0.081
H 3.090 -2.059 -2.730
H 2.245 -3.380 -1.908
H -0.289 -3.229 -3.445
H 0.370 -4.115 -4.838
H 0.731 -4.663 -3.185
H 0.969 -0.389 -3.786
H -0.622 1.228 -2.801
H -2.274 0.893 0.428
H -2.222 1.750 -1.095
H -0.321 3.082 -0.405
H 0.738 2.782 1.601